Distorted molecules: computed positions (Å) and forces (meV/Å, ±9); atoms in the order of the SMILES, hydrogens last

## COP(=O)(OC)[C@@H](C)CCBr

Energy above the relaxed shape: 274 meV

atom x y z Fx Fy Fz
C1 -0.296 2.520 1.518 -815 532 -1041
O2 -0.826 1.218 1.380 -165 -935 58
P3 -0.617 0.410 0.024 236 1651 -1387
O4 -0.712 1.296 -1.178 298 -967 1260
O5 -1.714 -0.677 0.118 -1121 -930 203
C6 -3.127 -0.329 -0.109 2522 931 -1259
C7 0.915 -0.545 0.189 -451 1120 512
C8 0.849 -1.515 1.357 77 -631 159
C9 1.293 -1.211 -1.113 53 -486 -455
C10 1.781 -0.291 -2.213 765 -169 209
Br11 3.505 0.555 -1.645 -560 -242 -312
H12 0.761 2.476 1.598 1023 78 -39
H13 -0.605 3.112 0.630 334 -141 722
H14 -0.697 2.913 2.432 -245 303 278
H15 -3.621 -1.240 -0.198 -860 -1420 -94
H16 -3.439 0.220 0.739 -571 707 536
H17 -3.124 0.220 -1.071 -484 -69 766
H18 1.649 0.233 0.431 114 -81 -135
H19 0.130 -2.303 1.124 111 -82 48
H20 0.505 -1.054 2.288 197 77 -220
H21 1.838 -1.984 1.523 -500 289 -62
H22 0.422 -1.756 -1.525 343 30 226
H23 2.081 -1.930 -0.869 -141 -116 -245
H24 1.101 0.517 -2.394 -213 429 -60
H25 2.003 -0.826 -3.141 53 123 335

## C=C[C@@H](OC)O/C=C/c1ccc(C(F)(F)F)cc1

Energy above the relaxed shape: 522 meV

atom x y z Fx Fy Fz
C1 -2.757 0.625 3.265 -341 -2018 1771
C2 -3.056 0.901 2.032 -1087 1254 -1936
C3 -2.515 2.129 1.308 -712 -1822 -704
O4 -1.513 2.679 2.038 613 420 -25
C5 -0.999 3.871 1.447 -2009 1136 2395
O6 -2.103 1.702 -0.014 840 -200 101
C7 -1.067 0.789 -0.017 -649 283 -95
C8 -0.566 0.342 -1.176 559 -74 636
C9 0.556 -0.630 -1.242 -1178 635 -3130
C10 1.028 -1.339 -0.184 1116 -704 53
C11 2.063 -2.252 -0.367 961 -917 915
C12 2.607 -2.480 -1.624 309 -261 -459
C13 3.712 -3.503 -1.814 -723 -429 -446
F14 4.493 -3.235 -2.895 -507 -147 966
F15 4.482 -3.623 -0.735 219 163 -201
F16 3.179 -4.747 -2.025 386 750 -31
C17 2.082 -1.828 -2.751 -473 434 1692
C18 1.064 -0.917 -2.573 113 -217 2632
H19 -3.219 -0.264 3.728 311 595 -168
H20 -2.044 1.151 3.845 452 549 286
H21 -3.831 0.329 1.491 658 373 217
H22 -3.314 2.821 1.036 -13 249 304
H23 -0.274 4.267 2.138 239 24 196
H24 -0.561 3.702 0.534 850 -464 -2191
H25 -1.838 4.619 1.382 781 -589 -218
H26 -0.739 0.444 0.958 4 142 -103
H27 -0.974 0.761 -2.087 136 -139 -94
H28 0.648 -1.181 0.786 -374 87 952
H29 2.500 -2.814 0.503 -630 714 -960
H30 2.480 -1.958 -3.703 657 -451 -1380
H31 0.673 -0.389 -3.389 -510 628 -977

## C#CCCC(=O)SCCl

Energy above the relaxed shape: 2891 meV

atom x y z Fx Fy Fz
C1 1.811 -3.230 1.744 882 -3062 559
C2 1.741 -2.160 1.158 245 -6951 3147
C3 1.290 -1.040 0.651 2260 10665 -3255
C4 -0.130 -0.584 0.321 -622 -3026 877
C5 -0.229 0.862 -0.373 -4850 -7175 3183
O6 0.693 1.464 -0.639 4405 4151 -1764
S7 -1.985 1.109 -0.616 186 -3286 2067
C8 -1.835 2.567 -1.328 210 4137 -1228
Cl9 -1.842 2.485 -3.060 388 -65 -1985
H10 1.995 -4.360 2.122 -498 3672 -1098
H11 1.954 -0.723 -0.297 -1398 -945 1426
H12 1.735 -0.162 1.290 -637 -1285 -509
H13 -0.812 -0.859 1.248 1032 1319 -1836
H14 -0.336 -1.443 -0.373 -990 1274 -183
H15 -2.692 3.192 -1.171 -136 417 791
H16 -0.893 3.034 -1.003 -476 158 -188

## C=C(C)[C@@H]1C(=O)OC[C@@H]1c1ccc([N+](=O)[O-])cc1

Energy above the relaxed shape: 7805 meV

atom x y z Fx Fy Fz
C1 3.029 0.496 1.225 -8985 2304 5670
C2 1.668 0.957 0.983 12869 -2658 -8649
C3 0.794 1.192 1.872 -11682 -220 7270
C4 1.543 1.312 -0.510 -327 -1189 254
C5 0.803 2.549 -0.751 -3127 2034 -471
O6 0.625 3.518 -0.042 580 -1636 -1511
O7 0.041 2.386 -1.996 1585 847 1703
C8 0.462 1.183 -2.567 -267 -1228 -3956
C9 0.862 0.254 -1.479 4190 2136 -221
C10 -0.030 -0.540 -0.848 -10986 -1987 3375
C11 -1.494 -0.012 -0.973 1522 -5023 5223
C12 -2.511 -0.758 -0.032 2577 2432 -4961
C13 -2.063 -1.952 0.452 -6909 2368 1836
N14 -3.158 -2.638 1.332 790 -2392 1625
O15 -4.262 -2.056 1.432 2554 -1969 -27
O16 -2.780 -3.787 1.962 -1896 4582 -2489
C17 -0.815 -2.306 0.580 -2482 -8638 5022
C18 0.159 -1.810 0.010 3976 9130 -7190
H19 3.611 0.241 0.507 4016 -1402 -4294
H20 3.101 0.272 2.300 1014 -225 -713
H21 -0.351 0.709 1.601 2630 763 -6
H22 0.372 2.179 1.976 545 752 203
H23 0.844 0.673 2.842 824 595 -147
H24 2.467 1.455 -1.040 1004 156 486
H25 -0.397 0.740 -3.181 991 751 870
H26 1.345 1.269 -3.377 -1635 329 1938
H27 1.537 -0.495 -1.773 2257 -191 -1068
H28 -1.788 0.952 -1.285 34 759 -786
H29 -3.523 -0.375 -0.139 173 -502 694
H30 -0.779 -3.314 1.109 522 1341 -380
H31 1.131 -1.982 -0.130 3642 -2023 699

## C#CNC(=S)NN(C)C

Energy above the relaxed shape: 279 meV

atom x y z Fx Fy Fz
C1 1.183 3.470 2.036 -42 -94 -48
C2 0.822 2.457 1.496 -204 -1011 -1322
N3 0.454 1.339 0.758 -904 1067 7148
C4 -0.167 0.278 1.434 439 391 -1281
S5 -0.528 0.159 3.038 146 221 -236
N6 -0.463 -0.713 0.557 -111 -173 161
N7 -0.136 -0.635 -0.799 -17 -47 -35
C8 0.810 -1.690 -1.146 -18 -26 42
C9 -1.350 -0.711 -1.606 -17 -24 27
H10 1.487 4.356 2.532 -10 -15 45
H11 0.597 1.264 -0.157 726 -295 -4430
H12 -0.892 -1.545 0.939 -8 -26 -38
H13 1.082 -1.587 -2.194 1 6 -15
H14 0.380 -2.688 -0.990 12 9 -3
H15 1.700 -1.587 -0.532 -6 5 -5
H16 -1.081 -0.605 -2.654 7 1 -2
H17 -2.016 0.099 -1.322 3 1 -3
H18 -1.869 -1.668 -1.469 2 10 -6

## C#CCc1ccc(S)cc1

Energy above the relaxed shape: 234 meV

atom x y z Fx Fy Fz
C1 -0.195 -3.595 1.002 21 -60 -36
C2 -0.104 -2.460 1.395 -377 721 559
C3 -0.058 -1.056 1.904 4466 -1178 -3412
C4 -0.020 -0.091 0.701 -587 -142 712
C5 -1.200 0.550 0.337 8 90 -125
C6 -1.233 1.432 -0.735 -38 10 -23
C7 -0.074 1.688 -1.465 -1 2 -16
S8 -0.184 2.816 -2.816 -8 8 7
C9 1.113 1.052 -1.107 -42 -5 -7
C10 1.133 0.172 -0.034 76 -204 218
H11 -0.277 -4.595 0.656 39 18 -22
H12 -0.810 -0.858 2.538 -2645 703 2180
H13 0.935 -0.958 2.412 -913 14 -30
H14 -2.108 0.357 0.893 -3 9 2
H15 -2.160 1.920 -1.004 12 1 -5
H16 1.094 2.722 -3.195 7 -1 -2
H17 2.022 1.243 -1.661 -2 -9 7
H18 2.060 -0.321 0.233 -10 20 -9

## O=C1[C@@H](Cl)CC[C@H]1Oc1ccccc1

Energy above the relaxed shape: 385 meV

atom x y z Fx Fy Fz
O1 1.520 1.805 0.583 -49 -8 -21
C2 0.401 1.937 0.165 43 15 23
C3 -0.284 3.271 -0.146 17 -7 -12
Cl4 0.390 3.835 -1.707 -12 2 14
C5 -1.752 2.904 -0.293 14 6 -42
C6 -1.720 1.498 -0.899 9 2 -30
C7 -0.599 0.807 -0.135 8 -18 -37
O8 -0.054 -0.246 -0.891 -28 -5 -53
C9 0.464 -1.329 -0.227 -172 323 -271
C10 0.500 -2.516 -0.956 4 -31 2
C11 1.013 -3.665 -0.374 -21 -315 -299
C12 1.488 -3.640 0.936 -322 -1592 -1904
C13 1.414 -2.455 1.548 2335 330 6351
C14 0.949 -1.286 1.074 -970 1399 -1609
H15 -0.055 4.033 0.591 6 7 8
H16 -2.301 3.623 -0.894 2 -11 15
H17 -2.199 2.876 0.703 -15 6 24
H18 -2.665 0.971 -0.815 -11 -4 8
H19 -1.441 1.546 -1.952 -1 -3 24
H20 -0.970 0.435 0.827 -3 -2 21
H21 0.119 -2.517 -1.967 3 1 -2
H22 1.037 -4.584 -0.942 -25 -14 -82
H23 1.885 -4.537 1.389 1 177 122
H24 1.834 -2.414 2.660 -892 -89 -2349
H25 0.985 -0.355 1.619 83 -168 104

## CC#CN[C@@H](C(=O)O)P(C)C

Energy above the relaxed shape: 285 meV

atom x y z Fx Fy Fz
C1 -3.510 -0.722 2.321 655 -499 -169
C2 -2.177 -0.431 1.731 -5228 -1155 2183
C3 -1.132 -0.212 1.270 4322 923 -1322
N4 0.103 -0.014 0.748 386 193 -298
C5 0.081 0.589 -0.567 960 437 -646
C6 0.285 2.100 -0.504 1012 95 2112
O7 0.874 2.676 0.415 -881 -1069 -1341
O8 -0.204 2.737 -1.543 -394 666 -777
P9 1.389 -0.108 -1.767 403 529 501
C10 2.841 -0.081 -0.622 -393 967 129
C11 0.952 -1.865 -1.628 -23 248 -1626
H12 -3.397 -1.087 3.346 87 56 -140
H13 -4.037 -1.516 1.765 236 463 123
H14 -4.121 0.166 2.368 -213 196 -128
H15 0.762 0.493 1.342 -496 -225 -50
H16 -0.827 0.358 -1.103 -488 54 166
H17 -0.022 3.684 -1.420 27 -334 -16
H18 3.677 -0.503 -1.139 510 -416 -225
H19 2.660 -0.599 0.316 -43 -192 -41
H20 3.116 0.961 -0.386 -187 -323 -129
H21 0.029 -2.015 -2.195 82 -146 61
H22 1.745 -2.454 -2.111 -255 104 302
H23 0.798 -2.121 -0.622 -79 -569 1330